**Bonds broken and formed (calculated, isolated molecules, 298.15 K, bond dissociation enthalpies in kJ/mol, ±3 kJ/mol)**

CN(C)CC(Cc1ccccc1)C(=O)NCS + chloromethane (CCl) → CC(Cc1ccccc1)C(=O)NCS + CN(C)CCl
Broken: C-C in CN(C)CC(Cc1ccccc1)C(=O)NCS 326, C-Cl in chloromethane (CCl) 350
Formed: C-C in CC(Cc1ccccc1)C(=O)NCS 353, C-Cl in CN(C)CCl 343
ΔH = 676 - 696 = -20 kJ/mol